Computed conformers (isolated molecules, atoms numbered as in the SMILES, hydrogens last, ±0.1 kcal/mol)

**CC(C)[C@H]1C[C@H]2CCN[C@@H](CO)[C@H]2CC[C@H](S(N)(=O)=O)C1**

| conformer | shape | relative energy (kcal/mol) |
| --- | --- | --- |
| 1 | C1-C2-C4-C5 -60°; N9-C10-C11-O12 -57°; C10-C11-O12-H41 39°; C15-C16-S17-N18 -66°; C16-S17-N18-H48 117°; C5 on C6 equatorial; C11 on C10 equatorial; C14 on C13 axial; hydrogen bond O12-H···N9 2.23 Å | 0.00 |
| 2 | C1-C2-C4-C5 49°; N9-C10-C11-O12 -57°; C10-C11-O12-H41 40°; C15-C16-S17-N18 61°; C16-S17-N18-H48 -116°; C5 on C6 equatorial; C11 on C10 equatorial; C14 on C13 axial; hydrogen bond O12-H···N9 2.23 Å | 0.76 |
| 3 | C1-C2-C4-C5 168°; N9-C10-C11-O12 175°; C10-C11-O12-H41 171°; C15-C16-S17-N18 -65°; C16-S17-N18-H48 -120°; C5 on C6 equatorial; C11 on C10 equatorial; C14 on C13 axial | 1.29 |
| 4 | C1-C2-C4-C5 -175°; N9-C10-C11-O12 176°; C10-C11-O12-H41 178°; C15-C16-S17-N18 -60°; C16-S17-N18-H48 -119°; C5 on C6 equatorial; C11 on C10 equatorial; C14 on C13 axial | 2.12 |
| 5 | C1-C2-C4-C5 -176°; N9-C10-C11-O12 43°; C10-C11-O12-H41 -24°; C15-C16-S17-N18 176°; C16-S17-N18-H48 -121°; C5 on C6 equatorial; C11 on C10 equatorial; C14 on C13 axial; hydrogen bond O12-H···N9 2.12 Å | 2.44 |

**Cc1cccc(S(=O)(=O)NCCl)c1**

| conformer | shape | relative energy (kcal/mol) |
| --- | --- | --- |
| 1 | C5-C6-S7-O8 163°; C6-S7-N10-C11 -73°; S7-N10-C11-Cl12 86° | 0.00 |
| 2 | C5-C6-S7-O8 -15°; C6-S7-N10-C11 -72°; S7-N10-C11-Cl12 86° | 0.10 |
| 3 | C5-C6-S7-O8 -16°; C6-S7-N10-C11 -72°; S7-N10-C11-Cl12 86° | 0.13 |
| 4 | C5-C6-S7-O8 24°; C6-S7-N10-C11 67°; S7-N10-C11-Cl12 153° | 3.37 |
| 5 | C5-C6-S7-O8 158°; C6-S7-N10-C11 65°; S7-N10-C11-Cl12 159° | 3.38 |

**Cc1ncc(Cl)c(CNc2cnoc2)n1**

| conformer | shape | relative energy (kcal/mol) |
| --- | --- | --- |
| 1 | C5-C7-C8-N9 -166°; C7-C8-N9-C10 -163°; C8-N9-C10-C11 169° | 0.00 |
| 2 | C5-C7-C8-N9 -68°; C7-C8-N9-C10 -62°; C8-N9-C10-C11 172° | 0.29 |
| 3 | C5-C7-C8-N9 -152°; C7-C8-N9-C10 68°; C8-N9-C10-C11 -171° | 0.37 |
| 4 | C5-C7-C8-N9 -70°; C7-C8-N9-C10 -80°; C8-N9-C10-C11 -171° | 1.35 |
| 5 | C5-C7-C8-N9 167°; C7-C8-N9-C10 159°; C8-N9-C10-C11 28° | 1.42 |

**Cc1ccc(N[C@H](C(=O)O)c2ccco2)cc1**

| conformer | shape | relative energy (kcal/mol) |
| --- | --- | --- |
| 1 | C4-C5-N6-C7 -154°; C5-N6-C7-C8 -89°; N6-C7-C8-O9 163°; C7-C8-O10-H25 4°; N6-C7-C11-C12 136° | 0.00 |
| 2 | C4-C5-N6-C7 27°; C5-N6-C7-C8 174°; N6-C7-C8-O9 -22°; C7-C8-O10-H25 177°; N6-C7-C11-C12 -131° | 0.52 |
| 3 | C4-C5-N6-C7 158°; C5-N6-C7-C8 -148°; N6-C7-C8-O9 13°; C7-C8-O10-H25 7°; N6-C7-C11-C12 11°; hydrogen bond N6-H···O9 2.12 Å | 0.61 |
| 4 | C4-C5-N6-C7 -22°; C5-N6-C7-C8 -59°; N6-C7-C8-O9 -30°; C7-C8-O10-H25 177°; N6-C7-C11-C12 -130° | 1.10 |
| 5 | C4-C5-N6-C7 -24°; C5-N6-C7-C8 -53°; N6-C7-C8-O9 142°; C7-C8-O10-H25 -179°; N6-C7-C11-C12 -135° | 1.32 |

**N#C[C@](CN)([C@H](N)Cc1ccnc(C=O)n1)[C@@H]1C[C@H]1O**

| conformer | shape | relative energy (kcal/mol) |
| --- | --- | --- |
| 1 | C2-C3-C4-N5 -55°; C3-C4-N5-H23 68°; C2-C3-C6-N7 53°; C3-C6-N7-H26 50°; C3-C6-C8-C9 75°; hydrogen bond N7-H···N5 2.14 Å | 0.00 |
| 2 | C2-C3-C4-N5 62°; C3-C4-N5-H23 78°; C2-C3-C6-N7 61°; C3-C6-N7-H26 168°; C3-C6-C8-C9 -176° | 0.74 |
| 3 | C2-C3-C4-N5 175°; C3-C4-N5-H23 161°; C2-C3-C6-N7 61°; C3-C6-N7-H26 54°; C3-C6-C8-C9 63°; hydrogen bond N7-H···N16 2.18 Å | 0.82 |
| 4 | C2-C3-C4-N5 -64°; C3-C4-N5-H23 72°; C2-C3-C6-N7 -46°; C3-C6-N7-H26 -58°; C3-C6-C8-C9 -61° | 2.04 |
| 5 | C2-C3-C4-N5 -177°; C3-C4-N5-H23 166°; C2-C3-C6-N7 67°; C3-C6-N7-H26 -58°; C3-C6-C8-C9 -73° | 2.17 |

**C=COC[Si](C)(C)[C@]1(N)CCCCO1**

| conformer | shape | relative energy (kcal/mol) |
| --- | --- | --- |
| 1 | C1-C2-O3-C4 0°; C2-O3-C4-Si5 179°; O3-C4-Si5-C6 -177°; C4-Si5-C8-N9 -58°; Si5-C8-N9-H26 33°; Si5 on C8 equatorial; N9 on C8 axial | 0.00 |
| 2 | C1-C2-O3-C4 0°; C2-O3-C4-Si5 179°; O3-C4-Si5-C6 47°; C4-Si5-C8-N9 -174°; Si5-C8-N9-H26 42°; Si5 on C8 equatorial; N9 on C8 axial | 0.92 |
| 3 | C1-C2-O3-C4 0°; C2-O3-C4-Si5 -179°; O3-C4-Si5-C6 -55°; C4-Si5-C8-N9 70°; Si5-C8-N9-H26 41°; Si5 on C8 equatorial; N9 on C8 axial | 1.62 |
| 4 | C1-C2-O3-C4 1°; C2-O3-C4-Si5 -89°; O3-C4-Si5-C6 71°; C4-Si5-C8-N9 70°; Si5-C8-N9-H26 50°; Si5 on C8 equatorial; N9 on C8 axial | 2.06 |
| 5 | C1-C2-O3-C4 169°; C2-O3-C4-Si5 -85°; O3-C4-Si5-C6 54°; C4-Si5-C8-N9 -169°; Si5-C8-N9-H26 -172°; Si5 on C8 equatorial; N9 on C8 axial | 2.07 |